Computed conformers of C#C[C@@H]1CC[C@H](N(C)C)C[C@@H]1OC(C)=O (gas phase, atoms numbered as in the SMILES, hydrogens last, machine-learned potential, ±0.004 eV):

conformer: shape, energy above the lowest (eV)
1: C5-C6-N7-C8 180°; C10-C11-O12-C13 160°; C11-O12-C13-C14 178°; C2 on C3 axial; N7 on C6 equatorial; O12 on C11 equatorial, 0.000
2: C5-C6-N7-C8 -73°; C10-C11-O12-C13 81°; C11-O12-C13-C14 -179°; C2 on C3 axial; N7 on C6 equatorial; O12 on C11 equatorial, 0.004
3: C5-C6-N7-C8 180°; C10-C11-O12-C13 83°; C11-O12-C13-C14 -179°; C2 on C3 axial; N7 on C6 equatorial; O12 on C11 equatorial, 0.025
4: C5-C6-N7-C8 -178°; C10-C11-O12-C13 82°; C11-O12-C13-C14 -180°, 0.240
5: C5-C6-N7-C8 -60°; C10-C11-O12-C13 82°; C11-O12-C13-C14 177°, 0.252